Tautomeric equilibria, computed (gas phase, 298.15 K, ±1.2 to 4 kJ/mol):

tautomer A: tautomer B, ΔH (A to B) (kJ/mol), ΔG (A to B) (kJ/mol)
CCOC(O)=NCN: CCOC(=O)NCN, -73, -76
COCOC(O)C(=N)[N+](=O)[O-]: COCOC(=O)C(N)[N+](=O)[O-], -90, -90
COCOC(=O)C(N)=[N+]([O-])O: COCOC(=O)C(N)[N+](=O)[O-], -45, -45
COCOC(O)=C(N)[N+](=O)[O-]: COCOC(=O)C(N)[N+](=O)[O-], -62, -61
CC(O)=CNc1cccc(CO)c1: CC(=O)CNc1cccc(CO)c1, -29, -32
CC(O)C=Nc1cccc(CO)c1: CC(=O)CNc1cccc(CO)c1, -33, -36
C=C(O)CNc1cccc(CO)c1: CC(=O)CNc1cccc(CO)c1, -49, -53
OCC=C(O)S: OCCC(O)=S, -58, -55
O=C(S)CCO: OCCC(O)=S, 16, 18
CC(=O)ON1CCC(N)C=C1O: CC(=O)ON1CCC(N)CC1=O, -77, -75
C=C(O)ON1CCC(N)C=C1O: CC(=O)ON1CCC(N)CC1=O, -186, -186
C=C(O)ON1CCC(N)CC1=O: CC(=O)ON1CCC(N)CC1=O, -97, -98
C=C(O)CCC(O)C(O)CF: CC(=O)CCC(O)C(O)CF, -57, -60
CC(O)=CCC(O)C(O)CF: CC(=O)CCC(O)C(O)CF, -45, -48
C=C(O)c1cccc2nc(Sc3ccc(S(C)(=O)=O)nc3)nnc12: CC(=O)c1cccc2nc(Sc3ccc(S(C)(=O)=O)nc3)nnc12, -36, -39
CC=C1NC=CC=C1C(C)=O: CCc1ncccc1C(C)=O, -90, -87
C=C(O)c1cccnc1CC: CCc1ncccc1C(C)=O, -47, -47
CC=c1ncccc1=C(C)O: CCc1ncccc1C(C)=O, -119, -119
C=C(O)C1=CC=CNC1=CC: CCc1ncccc1C(C)=O, -131, -130
CSC=C(O)OCC(F)(F)F: CSCC(=O)OCC(F)(F)F, -89, -89
CC(C)C(=CO)CS: CC(C)C(C=O)CS, -27, -27
CC#CCNC(O)=C[Si](C)(C)C: CC#CCNC(=O)C[Si](C)(C)C, -95, -97
CC#CCN=C(O)C[Si](C)(C)C: CC#CCNC(=O)C[Si](C)(C)C, -56, -58
CC(C)c1cc(C(=N)O)c(Br)o1: CC(C)c1cc(C(N)=O)c(Br)o1, -51, -53